**Conformers of C=C/C=C(\C=O)CC=C, calculated (isolated molecules, atoms numbered as in the SMILES, hydrogens last, from a machine-learned potential, ±0.1 kcal/mol)**

conformer,shape,ΔE (kcal/mol)
1,C1-C2-C3-C4 179°; C3-C4-C5-O6 180°; C3-C4-C7-C8 15°; C4-C7-C8-C9 -117°,0.00
2,C1-C2-C3-C4 179°; C3-C4-C5-O6 -179°; C3-C4-C7-C8 105°; C4-C7-C8-C9 -118°,0.09
3,C1-C2-C3-C4 179°; C3-C4-C5-O6 177°; C3-C4-C7-C8 95°; C4-C7-C8-C9 -7°,0.75
4,C1-C2-C3-C4 179°; C3-C4-C5-O6 -7°; C3-C4-C7-C8 107°; C4-C7-C8-C9 -10°,1.68
5,C1-C2-C3-C4 180°; C3-C4-C5-O6 -1°; C3-C4-C7-C8 106°; C4-C7-C8-C9 117°,1.86